A distorted molecule, calculated positions (Å) and forces (eV/Å, ±0.009). Atoms in the order of the SMILES, hydrogens last

## C=C[C@@H](OC/C=C/CF)C(N)=O

Energy above the relaxed shape: 6.862 eV

atom x y z Fx Fy Fz
C1 -3.049 1.323 -0.512 5.810 -1.578 -6.547
C2 -2.194 1.250 0.477 -5.450 2.497 1.438
C3 -0.878 0.893 0.552 6.685 -1.526 -4.562
O4 -0.324 0.543 -0.969 0.309 0.892 0.541
C5 -0.483 -0.793 -1.350 -5.630 -2.035 3.650
C6 0.295 -1.821 -0.466 -2.036 0.348 -5.602
C7 1.388 -1.392 0.020 4.572 -7.772 1.749
C8 2.532 -2.433 0.500 -2.747 -0.445 3.830
F9 3.801 -2.329 0.014 -0.460 0.537 -0.372
C10 0.242 1.831 1.031 -5.048 5.793 4.898
N11 1.164 2.451 0.254 -4.756 -7.443 -3.399
O12 -0.236 2.466 2.142 3.011 -3.240 -3.954
H13 -2.462 1.166 -1.705 -1.744 0.058 3.485
H14 -3.877 1.831 -0.759 -3.391 1.270 0.691
H15 -2.749 1.554 1.350 0.853 -0.003 1.097
H16 -0.721 -0.062 0.898 0.250 -1.995 1.748
H17 -1.647 -1.065 -0.894 2.264 0.504 -1.630
H18 -0.651 -1.053 -2.447 1.073 0.807 1.353
H19 0.210 -2.815 -0.909 -0.225 -0.151 0.928
H20 1.654 -0.502 0.170 1.606 7.249 0.928
H21 2.115 -3.462 0.316 0.686 0.880 -0.112
H22 2.591 -2.375 1.763 0.047 0.040 -3.366
H23 1.203 1.901 -0.654 0.858 1.586 1.268
H24 1.690 3.073 0.673 3.462 3.729 1.940